Geometry, computed (isolated molecules, Å, at the energy minimum)

CO/C(CC(=O)O)=N/CS, C5H9NO3S:

Rotational constants (GHz): 1.149, 0.875, 0.582

19
CO/C(CC(=O)O)=N/CS
C 1.5169 2.3535 -0.2431
O 1.5544 0.9768 0.1347
C 0.4394 0.2761 -0.1283
C 0.5837 -1.1361 0.3624
C -0.0448 -1.3392 1.7173
O -0.8018 -0.5850 2.2660
O 0.3327 -2.5180 2.2475
N -0.5450 0.8103 -0.7207
C -1.7313 0.0183 -0.9456
S -1.6119 -1.0653 -2.4060
H 1.3849 2.4479 -1.3182
H 0.6943 2.8581 0.2576
H 2.4715 2.7629 0.0674
H 0.1135 -1.8292 -0.3362
H 1.6370 -1.3988 0.4228
H -0.1217 -2.5930 3.0961
H -1.9767 -0.6469 -0.1154
H -2.5692 0.6918 -1.0894
H -1.3260 -0.0842 -3.2689

CO/C(CC(=O)O)=N\CS, C5H9NO3S:

Rotational constants (GHz): 1.597, 0.680, 0.516

19
CO/C(CC(=O)O)=N\CS
C 1.7483 1.7415 -0.2352
O 1.3633 0.3669 -0.2051
C 0.1101 0.0251 0.1413
C -0.8565 1.1136 0.5072
C -2.2865 0.7458 0.9191
O -3.0429 1.6311 1.2175
O -2.6294 -0.5305 0.9285
N -0.2368 -1.1994 0.1461
C 0.7322 -2.1987 -0.2528
S 0.8866 -2.3483 -2.0556
H 1.1600 2.2976 -0.9616
H 1.6581 2.1987 0.7478
H 2.7886 1.7387 -0.5390
H -0.4530 1.7054 1.3290
H -0.9571 1.8037 -0.3315
H -1.8397 -1.0608 0.6406
H 0.4301 -3.1568 0.1549
H 1.7349 -1.9606 0.0983
H -0.3101 -2.9129 -2.2496

CO/C(CC(=O)O)=N/CS(C)(=O)=O, C6H11NO5S:

Rotational constants (GHz): 0.952, 0.485, 0.375

24
CO/C(CC(=O)O)=N/CS(C)(=O)=O
C 0.5419 -0.2786 -2.9503
O 0.1724 -1.2022 -1.9249
C -0.1541 -0.6629 -0.7435
C -0.5821 -1.7374 0.2169
C -2.0820 -1.8496 0.3035
O -2.8679 -0.9924 -0.0021
O -2.4506 -3.0399 0.8069
N -0.0881 0.5938 -0.5684
C -0.4742 1.1353 0.7044
S 0.9259 1.2680 1.8132
C 2.0837 2.2504 0.9177
O 1.4867 -0.0472 1.9646
O 0.4910 1.9966 2.9685
H 0.7229 -0.8847 -3.8304
H 1.4385 0.2657 -2.6639
H -0.2626 0.4319 -3.1224
H -0.1895 -1.5317 1.2129
H -0.1699 -2.6904 -0.1028
H -3.4144 -3.0234 0.8673
H -1.2053 0.5542 1.2718
H -0.8651 2.1433 0.5803
H 1.6779 3.2492 0.7862
H 2.9818 2.2810 1.5301
H 2.2832 1.7709 -0.0358

CO/C(CC(=O)O)=N/C[N+](=O)[O-], C5H8N2O5:

Rotational constants (GHz): 1.078, 0.685, 0.500

20
CO/C(CC(=O)O)=N/C[N+](=O)[O-]
C -0.2377 0.1648 -2.9076
O -0.2444 -0.7465 -1.8033
C 0.0018 -0.2103 -0.6061
C -0.0470 -1.2735 0.4572
C -1.3549 -1.2760 1.2073
O -2.1181 -0.3512 1.2899
O -1.5532 -2.4538 1.8225
N 0.2300 1.0343 -0.4912
C 0.4683 1.5701 0.8059
N 1.9429 1.5118 1.1638
O 2.3861 2.4484 1.8045
O 2.5681 0.5175 0.8340
H -0.9908 0.9345 -2.7630
H 0.7379 0.6346 -2.9977
H -0.4605 -0.4415 -3.7778
H 0.1058 -2.2476 0.0017
H 0.7560 -1.1232 1.1784
H -2.3802 -2.3721 2.3151
H 0.2221 2.6244 0.8388
H -0.0322 1.0556 1.6276

CO/C(CC(=O)O)=N/C[Si](C)(C)C, C8H17NO3Si:

Rotational constants (GHz): 0.846, 0.522, 0.394

30
CO/C(CC(=O)O)=N/C[Si](C)(C)C
C -1.6606 0.8345 3.0175
O -2.0285 1.4726 1.7979
C -1.0854 1.4523 0.8309
C -1.6014 2.1238 -0.4212
C -1.9668 1.1208 -1.4844
O -1.4284 1.0123 -2.5546
O -2.9831 0.3315 -1.0928
N 0.0502 0.9349 1.0309
C 1.0343 0.8668 -0.0350
Si 1.4143 -0.9391 -0.4478
C 2.1081 -1.7554 1.0794
C 2.6661 -0.9571 -1.8338
C -0.1499 -1.8078 -0.9827
H -1.4043 -0.2077 2.8396
H -2.5315 0.9136 3.6586
H -0.8031 1.3313 3.4659
H -2.4899 2.6922 -0.1565
H -0.8490 2.7869 -0.8370
H -3.1341 -0.2961 -1.8108
H 0.7580 1.4105 -0.9455
H 1.9636 1.3074 0.3377
H 3.0235 -1.2606 1.4075
H 2.3420 -2.8049 0.8953
H 1.3903 -1.7040 1.8985
H 2.2559 -0.4959 -2.7334
H 3.5702 -0.4119 -1.5585
H 2.9581 -1.9777 -2.0852
H -0.5114 -1.4059 -1.9302
H 0.0299 -2.8760 -1.1145
H -0.9370 -1.6913 -0.2355

CO/C(CC(=O)O)=N\C[Si](C)(C)C, C8H17NO3Si:

Rotational constants (GHz): 0.987, 0.415, 0.333

30
CO/C(CC(=O)O)=N\C[Si](C)(C)C
C 0.1155 -3.1201 1.1135
O -0.3850 -1.9632 0.4490
C 0.2973 -1.4379 -0.5957
C 1.5537 -2.1273 -1.0487
C 2.3876 -1.4970 -2.1698
O 3.4252 -2.0200 -2.4805
O 1.9254 -0.4057 -2.7541
N -0.1317 -0.3939 -1.1765
C -1.3302 0.2766 -0.6975
Si -0.8672 1.6941 0.4689
C -2.4506 2.4703 1.0812
C 0.1547 2.9297 -0.4823
C 0.1233 1.0113 1.8969
H -0.6276 -3.3631 1.8647
H 0.2243 -3.9596 0.4298
H 1.0663 -2.9136 1.6019
H 2.2356 -2.2526 -0.2076
H 1.3155 -3.1369 -1.3870
H 1.0622 -0.1698 -2.3111
H -1.8440 0.6989 -1.5629
H -2.0164 -0.4123 -0.1998
H -3.0542 1.7527 1.6385
H -3.0532 2.8425 0.2514
H -2.2411 3.3130 1.7417
H 0.4938 3.7412 0.1629
H 1.0369 2.4541 -0.9133
H -0.4187 3.3704 -1.2991
H 1.0500 0.5533 1.5469
H -0.4398 0.2565 2.4466
H 0.3924 1.8082 2.5921